## Weakest bonds, calculated (isolated molecules, 298.15 K, machine-learned potential, ±0.5 kcal/mol)

| molecule | weakest bond | bond dissociation enthalpy (kcal/mol) |
| --- | --- | --- |
| COC(=O)c1ccc(N[N+](=O)[O-])o1 | N-N | 21.1 |
| O=C1CC(Br)CN1[N+](=O)[O-] | N-N | 45.5 |
| CCC1CC(=O)N([N+](=O)[O-])C1 | N-N | 46.9 |
| O=C(C=CCCc1ccccc1)OO | O-O | 46.1 |
| COOCc1ccncc1 | O-O | 38.7 |
| CC(=O)OOCCCO | O-O | 39.0 |